Enthalpies of isomers (computed, isolated molecules, 298.15 K):

**C13H14O (±3 kJ/mol)**

{"isomer": "CCc1ccc2cccc(OC)c2c1", "relative_enthalpy_kj_per_mol": 0}
{"isomer": "CC#C/C=C\\[C@@H](O)c1ccc(C)cc1", "relative_enthalpy_kj_per_mol": 199}
{"isomer": "C=C[C@@H]1CCC=C1Oc1ccccc1", "relative_enthalpy_kj_per_mol": 137}
{"isomer": "c1ccc(O[C@H]2[C@@H]3[C@@H](C4CC4)[C@H]23)cc1", "relative_enthalpy_kj_per_mol": 337}

**C12H29N3Si (±1.1 kJ/mol)**

{"isomer": "CN(C)[C@@H]1CNC[C@@](N)(CC[Si](C)(C)C)C1", "relative_enthalpy_kj_per_mol": 2}
{"isomer": "CN(C)[C@@H]1CNC[C@](N)(CC[Si](C)(C)C)C1", "relative_enthalpy_kj_per_mol": 0}

**C14H19NO (±1.1 kJ/mol)**

{"isomer": "CO/C(CC1CC1)=N/CCc1ccccc1", "relative_enthalpy_kj_per_mol": 0}
{"isomer": "CO/C(CC1CC1)=N\\CCc1ccccc1", "relative_enthalpy_kj_per_mol": 17}

**C8H16O2S (±2 kJ/mol)**

{"isomer": "C[S@@](=O)[C@H]1CC[C@H](CO)CC1", "relative_enthalpy_kj_per_mol": 125}
{"isomer": "CC[C@@H]1CC[C@H](S(C)(=O)=O)C1", "relative_enthalpy_kj_per_mol": 71}
{"isomer": "CSC[C@@H](C(=O)O)C(C)(C)C", "relative_enthalpy_kj_per_mol": 0}
{"isomer": "COCC(C)(C)[C@@H]1COCS1", "relative_enthalpy_kj_per_mol": 156}
{"isomer": "C[S@@](=O)[C@H]1CC[C@@H](CCO)C1", "relative_enthalpy_kj_per_mol": 143}
{"isomer": "CS(=O)(=O)CCCC1CCC1", "relative_enthalpy_kj_per_mol": 163}
{"isomer": "CC(C)(C)CSC(=O)CCO", "relative_enthalpy_kj_per_mol": 37}
{"isomer": "C[C@@H]1CCCC[C@H]1S(C)(=O)=O", "relative_enthalpy_kj_per_mol": 58}
{"isomer": "CC(C)CC(=O)O[C@@H](C)CS", "relative_enthalpy_kj_per_mol": 16}
{"isomer": "C=CS(=O)(=O)CCC(C)(C)C", "relative_enthalpy_kj_per_mol": 144}
{"isomer": "COCCSC(=O)CC(C)C", "relative_enthalpy_kj_per_mol": 95}
{"isomer": "C=CCCC(OC)(OC)SC", "relative_enthalpy_kj_per_mol": 216}